# Calculated geometry and vibrations (isolated molecules, Å, at the energy minimum)

## COC[C@@H]1C=CCC[C@@H]1CCO, C10H18O2

Harmonic vibrations (cm^-1): 56, 67, 91, 127, 160, 180, 206, 212, 256, 279, 323, 360, 407, 451, 454, 528, 562, 591, 675, 681, 765, 792, 852, 882, 891, 938, 962, 964, 987, 1007, 1025, 1049, 1079, 1104, 1124, 1131, 1137, 1151, 1184, 1194, 1208, 1228, 1235, 1255, 1273, 1301, 1316, 1324, 1355, 1368, 1376, 1382, 1403, 1416, 1419, 1435, 1447, 1475, 1480, 1489, 1499, 1503, 1506, 1513, 1520, 1700, 2982, 2990, 3001, 3010, 3017, 3021, 3024, 3031, 3062, 3071, 3072, 3078, 3085, 3106, 3140, 3141, 3168, 3716
Zero-point energy: 170.1 kcal/mol
Entropy at 298.15 K (vibrations below 60 cm^-1 counted as 60): 457.9 J/(mol K)
Rotational constants (GHz): 1.200, 0.741, 0.561

30
COC[C@@H]1C=CCC[C@@H]1CCO
C -0.628 -0.306 2.747
H 1.061 1.475 0.738
C 2.631 0.402 -0.256
O -0.049 0.170 -2.470
C -0.962 0.045 -0.189
C -1.554 0.710 2.146
C -0.808 -0.863 -3.060
C -1.708 0.865 0.830
H 1.848 0.243 1.694
H -0.257 -1.204 -3.932
H 3.462 0.951 0.185
H -0.111 1.742 -1.226
H 0.698 -1.305 -0.290
C -0.732 0.874 -1.445
C -0.096 -1.284 1.700
H 2.954 -0.640 -0.373
H -1.610 -0.794 -0.470
H -1.147 -0.852 3.537
H 0.198 0.215 3.240
H -2.402 1.612 0.460
O 2.409 1.002 -1.515
H -0.954 -1.705 -2.380
H -1.696 1.228 -1.830
H -0.874 -2.015 1.464
H 1.707 0.524 -1.974
H -1.786 -0.490 -3.375
H 0.753 -1.838 2.105
H -2.110 1.345 2.825
C 1.445 0.452 0.699
C 0.316 -0.559 0.414

## COC[C@@H]1C=CCC[C@H]1CCO, C10H18O2

Harmonic vibrations (cm^-1): 48, 74, 89, 117, 145, 157, 196, 229, 234, 286, 317, 342, 378, 418, 510, 522, 551, 564, 586, 712, 750, 757, 870, 890, 902, 948, 974, 992, 999, 1002, 1027, 1051, 1087, 1105, 1112, 1131, 1154, 1167, 1184, 1189, 1207, 1228, 1232, 1251, 1264, 1277, 1314, 1335, 1364, 1375, 1381, 1396, 1407, 1414, 1420, 1439, 1448, 1481, 1483, 1486, 1495, 1500, 1512, 1522, 1526, 1704, 2980, 3004, 3011, 3018, 3019, 3023, 3025, 3034, 3055, 3063, 3068, 3072, 3077, 3094, 3142, 3145, 3168, 3740
Zero-point energy: 170.1 kcal/mol
Entropy at 298.15 K (vibrations below 60 cm^-1 counted as 60): 462.1 J/(mol K)
Rotational constants (GHz): 1.126, 0.738, 0.530

30
COC[C@@H]1C=CCC[C@H]1CCO
C 2.203 0.935 1.589
H -1.928 -1.531 -0.266
H 2.140 -1.223 1.462
H -0.356 1.287 -2.349
C 0.605 2.016 0.020
H 0.184 -1.353 -0.022
H -1.922 -1.803 -3.358
H 3.289 1.031 1.647
C 0.333 -0.455 0.580
C -0.137 0.403 -1.739
H 2.379 -0.398 -0.069
C -1.975 -0.894 1.572
H -0.405 0.218 2.511
H -1.363 -0.235 -3.981
H -2.471 0.039 1.290
C 1.830 -0.356 0.875
H -0.182 -1.494 -3.552
H 2.074 3.090 1.045
H -0.091 -1.512 2.388
C -0.145 0.744 -0.259
H 0.244 2.906 -0.485
H -1.196 0.946 -0.027
H -2.460 -1.249 2.480
C 1.630 2.117 0.868
O -2.201 -1.887 0.588
C -0.493 -0.650 1.850
H 1.846 0.923 2.623
C -1.144 -1.049 -3.284
H 0.844 0.017 -2.043
O -1.132 -0.584 -1.953

## CSN1CCO[C@@H](Br)C1, C5H10BrNOS

Harmonic vibrations (cm^-1): 36, 90, 131, 150, 181, 228, 276, 307, 335, 361, 395, 486, 549, 705, 735, 795, 880, 923, 969, 975, 985, 1009, 1087, 1095, 1134, 1153, 1191, 1224, 1245, 1305, 1314, 1349, 1353, 1384, 1393, 1418, 1464, 1485, 1486, 1495, 1500, 2989, 2999, 3020, 3044, 3055, 3105, 3125, 3129, 3139, 3147
Zero-point energy: 96.2 kcal/mol
Entropy at 298.15 K (vibrations below 60 cm^-1 counted as 60): 421.2 J/(mol K)
Rotational constants (GHz): 1.947, 0.451, 0.390

19
CSN1CCO[C@@H](Br)C1
H 1.627 1.354 -0.179
C 1.831 -0.771 -0.128
H -2.761 1.489 2.516
H -0.193 1.013 -1.900
C 1.185 0.509 0.363
C -0.532 0.170 -1.285
C -2.134 0.758 2.008
H 1.504 -1.627 0.467
Br 3.747 -0.658 0.099
H -1.492 0.266 2.734
S -1.151 1.676 0.819
H -1.607 0.053 -1.417
H -2.763 0.029 1.504
H -0.216 -1.951 -1.170
H 1.367 0.637 1.427
C 0.184 -1.092 -1.718
N -0.256 0.392 0.134
O 1.587 -0.987 -1.487
H 0.071 -1.260 -2.786

## CC(C)N1CC[C@@H](O)C1, C7H15NO

Harmonic vibrations (cm^-1): 59, 106, 112, 190, 243, 258, 313, 363, 404, 435, 442, 476, 492, 608, 754, 817, 857, 886, 908, 932, 943, 967, 1005, 1012, 1053, 1092, 1108, 1136, 1188, 1194, 1206, 1219, 1245, 1272, 1286, 1321, 1327, 1349, 1366, 1374, 1397, 1410, 1420, 1442, 1491, 1492, 1500, 1504, 1508, 1524, 1529, 2905, 2926, 2944, 3040, 3043, 3073, 3103, 3115, 3115, 3121, 3123, 3129, 3131, 3135, 3775
Zero-point energy: 137.5 kcal/mol
Entropy at 298.15 K (vibrations below 60 cm^-1 counted as 60): 399.0 J/(mol K)
Rotational constants (GHz): 2.858, 1.118, 0.944

24
CC(C)N1CC[C@@H](O)C1
C 1.220 0.125 -0.705
H -2.510 -1.004 0.469
H 2.241 1.231 1.823
O 2.317 -1.738 0.355
H 3.274 0.007 0.046
H -2.387 0.589 1.226
H 1.940 -0.396 2.430
C 2.269 -0.322 0.297
H -2.352 0.012 -2.404
H -1.149 1.441 -0.749
H 1.337 1.195 -0.946
H 1.265 -0.458 -1.621
N -0.010 -0.129 0.045
C -2.438 0.066 0.273
C -1.410 -0.309 -1.962
H -3.347 0.387 -0.234
H -1.434 -1.394 -1.849
C 1.745 0.286 1.606
H 0.013 1.578 1.300
H 1.399 -2.027 0.395
C -1.227 0.349 -0.603
H -0.614 -0.052 -2.657
H -0.385 0.061 2.117
C 0.244 0.503 1.348